# Effects of one substituent (calculated, isolated molecules, 298.15 K, from a machine-learned potential, ±0.02 eV)

## Bond dissociation enthalpy

substituent    molecule                     product                              bond dissociation enthalpy (eV)
dimethylamino  CC(=O)Oc1cc2ccc(N(C)C)cc2o1  CC(=O)Oc1cc2[c]cc(N(C)C)cc2o1 + [H]  4.909
cyclopropyl    CC(=O)Oc1cc2ccc(C3CC3)cc2o1  CC(=O)Oc1cc2[c]cc(C3CC3)cc2o1 + [H]  4.919
aminomethyl    CC(=O)Oc1cc2ccc(CN)cc2o1     CC(=O)Oc1cc2[c]cc(CN)cc2o1 + [H]     4.920
amino          CC(=O)Oc1cc2ccc(N)cc2o1      CC(=O)Oc1cc2[c]cc(N)cc2o1 + [H]      4.921
hydroxymethyl  CC(=O)Oc1cc2ccc(CO)cc2o1     CC(=O)Oc1cc2[c]cc(CO)cc2o1 + [H]     4.924
mercapto       CC(=O)Oc1cc2ccc(S)cc2o1      CC(=O)Oc1cc2[c]cc(S)cc2o1 + [H]      4.925
H              CC(=O)Oc1cc2ccccc2o1         CC(=O)Oc1cc2[c]cccc2o1 + [H]         4.926
chloro         CC(=O)Oc1cc2ccc(Cl)cc2o1     CC(=O)Oc1cc2[c]cc(Cl)cc2o1 + [H]     4.938

substituent  molecule            product                      bond dissociation enthalpy (eV)
fluoro       CC(C)(C)COCF        [CH2]C(C)(C)C + [O]CF        3.709
hydroxy      CC(C)(C)COCO        [CH2]C(C)(C)C + [O]CO        3.729
H            COCC(C)(C)C         C[O] + [CH2]C(C)(C)C         3.768
ethyl        CCCOCC(C)(C)C       CCC[O] + [CH2]C(C)(C)C       3.780
aminomethyl  CC(C)(C)COCCN       [CH2]C(C)(C)C + NCC[O]       3.789
acetamido    CC(=O)NCOCC(C)(C)C  CC(=O)NC[O] + [CH2]C(C)(C)C  3.811
bromo        CC(C)(C)COCBr       [CH2]C(C)(C)C + [O]CBr       3.814
ethynyl      C#CCOCC(C)(C)C      C#CC[O] + [CH2]C(C)(C)C      3.829

## Proton affinity

substituent    molecule              product                   proton affinity (eV)
chloro         CCc1cc(Cl)no1         CCc1cc(Cl)[nH+]o1         8.893
bromo          CCc1cc(Br)no1         CCc1cc(Br)[nH+]o1         8.944
vinyl          C=Cc1cc(CC)on1        C=Cc1cc(CC)o[nH+]1        9.279
methylthio     CCc1cc(SC)no1         CCc1cc(SC)[nH+]o1         9.280
ethyl          CCc1cc(CC)on1         CCc1cc(CC)o[nH+]1         9.370
benzyl         CCc1cc(Cc2ccccc2)no1  CCc1cc(Cc2ccccc2)[nH+]o1  9.504
aminomethyl    CCc1cc(CN)no1         CCc1cc(CN)[nH+]o1         9.568
dimethylamino  CCc1cc(N(C)C)no1      CCc1cc(N(C)C)[nH+]o1      9.770